# Vibrations, computed (isolated molecules, harmonic)

## C=C/C=C(\C#N)C(=O)Oc1ccccc1, C12H9NO2

Vibrational wavenumbers, cm⁻¹: 21, 34, 58, 79, 120, 124, 153, 204, 260, 271, 286, 355, 397, 417, 436, 499, 531, 544, 572, 622, 687, 699, 741, 759, 770, 837, 841, 858, 928, 957, 974, 977, 982, 1004, 1021, 1029, 1045, 1078, 1097, 1173, 1186, 1224, 1235, 1277, 1324, 1325, 1350, 1356, 1460, 1492, 1530, 1627, 1644, 1651, 1674, 1798, 2276, 3153, 3175, 3184, 3189, 3198, 3208, 3216, 3224, 3252
Zero-point energy: 4.877 eV
Entropy at 298.15 K (vibrations below 60 cm^-1 counted as 60): 488.9 J/(mol K)
Rotational constants (GHz): 1.662, 0.277, 0.249

## C=C/C=C(\C#N)C(=O)c1ccc(F)cc1, C12H8FNO

Vibrational wavenumbers, cm⁻¹: 25, 46, 84, 115, 124, 138, 173, 205, 261, 274, 308, 356, 393, 419, 424, 466, 507, 521, 576, 626, 647, 686, 710, 736, 777, 833, 836, 866, 910, 953, 968, 973, 990, 1001, 1028, 1033, 1117, 1126, 1179, 1229, 1274, 1296, 1325, 1327, 1331, 1345, 1442, 1458, 1551, 1610, 1637, 1653, 1664, 1721, 2265, 3153, 3174, 3182, 3208, 3209, 3222, 3224, 3252
Zero-point energy: 4.536 eV
Entropy at 298.15 K (vibrations below 60 cm^-1 counted as 60): 481.2 J/(mol K)
Rotational constants (GHz): 1.563, 0.288, 0.254

## C=C/C=C(/C(=C)C)C(=O)C=C, C10H12O

Vibrational wavenumbers, cm⁻¹: 27, 59, 96, 114, 126, 166, 175, 213, 238, 319, 342, 374, 414, 467, 475, 543, 566, 630, 682, 700, 760, 821, 908, 913, 927, 929, 965, 982, 992, 1014, 1020, 1027, 1068, 1074, 1208, 1247, 1303, 1314, 1330, 1395, 1420, 1443, 1446, 1464, 1491, 1508, 1618, 1662, 1664, 1676, 1723, 3036, 3099, 3134, 3148, 3152, 3153, 3163, 3171, 3184, 3242, 3246, 3248
Zero-point energy: 5.146 eV
Entropy at 298.15 K (vibrations below 60 cm^-1 counted as 60): 454.7 J/(mol K)
Rotational constants (GHz): 1.205, 0.948, 0.692

## C=C/C=C(\C(=C)C)C(=O)CCO, C10H14O2

Vibrational wavenumbers, cm⁻¹: 38, 53, 70, 105, 129, 138, 180, 191, 196, 246, 272, 286, 340, 419, 435, 454, 490, 525, 541, 644, 671, 690, 742, 770, 888, 903, 926, 934, 947, 954, 986, 990, 1027, 1036, 1068, 1075, 1105, 1161, 1213, 1234, 1262, 1280, 1317, 1368, 1401, 1403, 1415, 1434, 1445, 1453, 1466, 1487, 1506, 1511, 1625, 1676, 1692, 1708, 3030, 3035, 3040, 3088, 3107, 3108, 3135, 3143, 3148, 3167, 3192, 3235, 3246, 3803
Zero-point energy: 5.951 eV
Entropy at 298.15 K (vibrations below 60 cm^-1 counted as 60): 482.1 J/(mol K)
Rotational constants (GHz): 1.252, 0.566, 0.430